## Computed conformers (gas phase, atoms numbered as in the SMILES, hydrogens last, from a machine-learned potential, ±0.4 kJ/mol)

### C1CC[C@@H]2[C@@H](C1)CS[C@@H]1CCC[C@H]21

conformer: shape, relative energy (kJ/mol)
1: C13 on C4 equatorial; C7 on C5 equatorial; C3 on C4 equatorial; C6 on C5 equatorial; C10 on C9 equatorial; C12 on C13 axial, 0.00
2: differs in other angles, 28.72

### C1CC[C@@H]2[C@@H](C1)CS[C@H]1CCC[C@@H]21

1: differs in other angles, 0.00
2: differs in other angles, 3.07
3: differs in other angles, 18.55
4: differs in other angles, 24.24
5: differs in other angles, 27.56

### C1CC[C@@H]2[C@@H](C1)CS[C@H]1CCC[C@H]21

1: differs in other angles, 0.00
2: differs in other angles, 18.88